**Electron affinities of radicals (computed, isolated molecules, 298.15 K, from a machine-learned potential, ±2 kJ/mol)**

radical	anion	electron affinity (kJ/mol)
C=C[N]C(C=C)CC	C=C[N-]C(C=C)CC	132.9
C=C[N]C(C=C)C1CO1	C=C[N-]C(C=C)C1CO1	148.2
C=C[N]C(C=C)CF	C=C[N-]C(C=C)CF	161.3
C=C[N]C(C=C)CC(C)=O	C=C[N-]C(C=C)CC(C)=O	166.5
C=CNC([CH]C(C)=O)C=C	C=CNC(C=C)[CH-]C(C)=O	223.4
[CH2]C(=O)CC(C=C)NC=C	C=CNC(C=C)CC([CH2-])=O	227.5